# Tautomers (calculated, isolated molecules, 298.15 K, ±0.3 kcal/mol)

tautomer A: tautomer B | ΔH (A to B) (kcal/mol) | ΔG (A to B) (kcal/mol)
COC=C(C)O: COCC(C)=O | -7.2 | -7.7
C=C(O)COC: COCC(C)=O | -10.1 | -11.2